# Computed proton affinities (isolated molecules, 298.15 K, from a machine-learned potential, ±0.03 eV)

## S=C(Cc1cccs1)Oc1ccccc1

ion formed	atom	proton affinity (eV)
[SH+]=C(Cc1cccs1)Oc1ccccc1	S	9.188
S=C(Cc1cccs1)[OH+]c1ccccc1	O	7.884

## S=C(Cc1cccs1)c1ccco1

ion formed	atom	proton affinity (eV)
[SH+]=C(Cc1cccs1)c1ccco1	S	9.285

## S=C(Cc1ccncc1)c1ccncc1

ion formed	atom	proton affinity (eV)
S=C(Cc1cc[nH+]cc1)c1ccncc1	N	9.705
S=C(Cc1ccncc1)c1cc[nH+]cc1	N	9.620
[SH+]=C(Cc1ccncc1)c1ccncc1	S	8.629

## S=C(Cl)CC1CCC1

ion formed	atom	proton affinity (eV)
[SH+]=C(Cl)CC1CCC1	S	8.489